Calculated positions (Å), a relaxed molecule. Atoms in the order of the SMILES, hydrogens last

**O=C[C@@H](/C=C/CC(=O)O)c1ccc(F)cc1**

atom	x (Å)	y (Å)	z (Å)
O1	0.484	1.772	2.913
C2	-0.477	1.121	2.589
C3	-0.949	0.927	1.157
C4	-0.084	1.683	0.190
C5	0.385	1.200	-0.958
C6	1.246	1.993	-1.884
C7	2.569	1.320	-2.144
O8	2.901	0.235	-1.750
O9	3.366	2.094	-2.910
C10	-1.076	-0.554	0.885
C11	-2.293	-1.117	0.514
C12	-2.404	-2.481	0.262
C13	-1.276	-3.267	0.391
F14	-1.372	-4.583	0.147
C15	-0.049	-2.744	0.759
C16	0.044	-1.381	1.007
H17	-1.091	0.601	3.345
H18	-1.961	1.352	1.141
H19	0.168	2.694	0.488
H20	0.168	0.180	-1.251
H21	0.767	2.127	-2.858
H22	1.441	2.992	-1.496
H23	4.186	1.599	-3.037
H24	-3.165	-0.485	0.413
H25	-3.341	-2.930	-0.032
H26	0.808	-3.395	0.844
H27	1.000	-0.953	1.277